**Calculated electron affinities of radicals (isolated molecules, 298.15 K, from a machine-learned potential, ±0.5 kcal/mol)**

radical	anion	electron affinity (kcal/mol)
CS[N]C(=S)NC(=O)O	CS[N-]C(=S)NC(=O)O	78.3
CSNC(=S)[N]C(=O)O	CSNC(=S)[N-]C(=O)O	79.1
CSNC(=S)NC([O])=O	CSNC(=S)NC(=O)[O-]	92.7
CS[N]C(=S)NC(C)C	CS[N-]C(=S)NC(C)C	57.3
CSNC(=S)[N]C(C)C	CSNC(=S)[N-]C(C)C	67.8
CS[N]C(=S)NO	CS[N-]C(=S)NO	63.7
CSNC(=S)[N]O	CSNC(=S)[N-]O	65.4
CSNC(=S)N[O]	CSNC(=S)N[O-]	52.3
CS[N]C(N)=S	CS[N-]C(N)=S	54.7
CSNC([NH])=S	CSNC([NH-])=S	66.3
C[Si](C)(C)[N]C(=S)NC(=O)O	C[Si](C)(C)[N-]C(=S)NC(=O)O	89.8
C[Si](C)(C)NC(=S)[N]C(=O)O	C[Si](C)(C)NC(=S)[N-]C(=O)O	80.6
C[Si](C)(C)NC(=S)NC([O])=O	C[Si](C)(C)NC(=S)NC(=O)[O-]	94.3
C[Si](C)(C)[N]C(=S)NC1CCC1	C[Si](C)(C)[N-]C(=S)NC1CCC1	65.8
C[Si](C)(C)NC(=S)[N]C1CCC1	C[Si](C)(C)NC(=S)[N-]C1CCC1	68.3
C[Si](C)(C)[N]C(N)=S	C[Si](C)(C)[N-]C(N)=S	65.6
C[Si](C)(C)NC([NH])=S	C[Si](C)(C)NC([NH-])=S	66.5
Cc1ccc([N]C(=S)NS(C)=O)cc1	Cc1ccc([N-]C(=S)NS(C)=O)cc1	74.6
Cc1ccc(NC(=S)[N]S(C)=O)cc1	Cc1ccc(NC(=S)[N-]S(C)=O)cc1	78.2